Distorted molecules: computed positions (Å) and forces (eV/Å, ±0.009); atoms in the order of the SMILES, hydrogens last

## COc1ccc(CF)cc1

Energy above the relaxed shape: 1.908 eV

{"atoms": ["C", "O", "C", "C", "C", "C", "C", "F", "C", "C", "H", "H", "H", "H", "H", "H", "H", "H", "H"],
 "positions": [[2.59, 1.493, -1.524], [2.418, 0.719, -0.353], [0.905, 0.201, -0.03], [0.043, 0.566, -0.866], [-1.208, 0.072, -0.488], [-1.356, -0.695, 0.655], [-2.689, -1.23, 1.086], [-3.683, -0.874, 0.191], [-0.226, -0.969, 1.432], [1.017, -0.486, 1.072], [2.307, 0.929, -2.414], [3.646, 1.736, -1.569], [2.006, 2.414, -1.478], [0.125, 1.16, -1.762], [-2.072, 0.292, -1.097], [-2.675, -2.319, 1.142], [-2.973, -0.833, 2.061], [-0.321, -1.567, 2.33], [1.895, -0.694, 1.667]],
 "forces": [[-0.47, -0.427, 0.495], [-2.296, -0.84, 0.574], [12.12, 3.073, -0.957], [-6.178, 0.897, -3.341], [-1.35, -0.024, -0.372], [-0.034, 0.086, -0.128], [-0.072, 0.01, 0.023], [0.028, -0.003, 0.0], [-0.273, -0.677, 0.965], [-1.89, -2.479, 3.249], [0.034, 0.045, -0.161], [0.081, 0.038, -0.036], [0.009, 0.141, -0.098], [0.431, -0.043, 0.206], [-0.122, -0.057, 0.042], [0.013, -0.015, -0.005], [0.018, -0.004, -0.012], [-0.128, -0.044, 0.026], [0.082, 0.323, -0.472]]}

## C=C[C@H]1CC[C@@H]1c1ccco1

Energy above the relaxed shape: 0.154 eV

{"atoms": ["C", "C", "C", "C", "C", "C", "C", "C", "C", "C", "O", "H", "H", "H", "H", "H", "H", "H", "H", "H", "H", "H", "H"],
 "positions": [[0.034, 1.424, -2.828], [-0.237, 1.701, -1.552], [0.496, 1.135, -0.392], [0.966, 2.078, 0.742], [0.603, 0.978, 1.759], [-0.327, 0.363, 0.687], [-0.451, -1.102, 0.571], [-1.506, -1.946, 0.44], [-0.963, -3.268, 0.348], [0.38, -3.126, 0.431], [0.715, -1.814, 0.566], [-0.54, 1.859, -3.634], [0.841, 0.754, -3.093], [-1.054, 2.377, -1.316], [1.403, 0.442, -0.758], [1.993, 2.432, 0.705], [0.296, 2.935, 0.829], [1.448, 0.318, 1.949], [0.152, 1.272, 2.703], [-1.327, 0.794, 0.756], [-2.542, -1.658, 0.408], [-1.499, -4.195, 0.238], [1.2, -3.82, 0.41]],
 "forces": [[-0.016, 0.019, -0.016], [0.119, -0.094, -0.036], [1.733, -1.307, -0.689], [0.05, -0.035, -0.02], [0.01, -0.01, -0.016], [0.092, -0.055, -0.03], [0.012, 0.018, 0.015], [-0.009, 0.011, -0.006], [-0.013, -0.053, -0.003], [0.006, 0.005, -0.009], [-0.008, 0.0, -0.001], [0.003, -0.005, 0.006], [-0.004, 0.001, 0.006], [-0.002, 0.003, 0.017], [-1.954, 1.478, 0.784], [0.002, 0.004, 0.006], [-0.004, -0.018, -0.016], [-0.005, 0.006, -0.002], [-0.008, 0.006, 0.014], [-0.009, 0.008, -0.016], [0.005, -0.001, 0.008], [0.004, 0.017, 0.001], [-0.005, 0.0, 0.005]]}

## CC(=O)O[C@H](C[C@@H]1CO1)B(O)O

Energy above the relaxed shape: 1.628 eV

{"atoms": ["C", "C", "O", "O", "C", "C", "C", "C", "O", "B", "O", "O", "H", "H", "H", "H", "H", "H", "H", "H", "H", "H", "H"],
 "positions": [[0.523, -1.648, -3.158], [0.063, -1.419, -1.86], [-0.875, -1.955, -1.302], [0.903, -0.596, -1.197], [0.547, -0.22, 0.191], [-0.702, 0.689, 0.262], [-1.457, 0.486, 1.488], [-2.044, 1.708, 2.197], [-0.875, 0.881, 2.711], [1.886, 0.344, 0.934], [2.982, 0.135, 0.272], [1.767, 0.907, 2.076], [0.481, -0.746, -3.864], [-0.078, -2.432, -3.724], [1.569, -1.989, -3.249], [0.198, -1.111, 0.644], [-1.328, 0.545, -0.688], [-0.372, 1.8, 0.168], [-2.05, -0.469, 1.43], [-1.788, 2.669, 1.87], [-3.023, 1.569, 2.707], [2.979, -0.159, -0.54], [0.848, 1.04, 2.473]],
 "forces": [[0.614, -0.965, -6.367], [-0.822, -0.044, 4.281], [0.131, 0.38, -0.635], [-0.17, 0.931, 0.525], [-0.342, 0.456, -0.709], [1.679, 2.389, -3.164], [-2.529, 0.579, 0.194], [0.115, -3.701, 0.201], [-1.204, 0.726, 0.107], [-3.59, -1.833, -2.881], [3.519, 2.495, 5.732], [-0.865, 1.974, 3.935], [-0.012, -0.883, 1.337], [0.531, 0.941, 1.093], [-0.402, 0.275, 0.554], [0.009, -1.262, 0.576], [0.535, -0.11, 1.599], [-0.443, -1.636, 0.321], [0.606, 0.93, 0.794], [0.467, 1.033, -0.367], [1.189, 0.104, -0.032], [-0.509, -2.388, -6.169], [1.494, -0.39, -0.922]]}

## C[S@](=O)[C@H]1N[C@@H]1c1ccccc1

Energy above the relaxed shape: 0.535 eV

{"atoms": ["C", "S", "O", "C", "N", "C", "C", "C", "C", "C", "C", "C", "H", "H", "H", "H", "H", "H", "H", "H", "H", "H", "H"],
 "positions": [[3.06, 0.305, -2.689], [2.78, 0.836, -0.996], [3.599, -0.059, -0.135], [1.116, 0.166, -0.875], [1.017, -1.242, -0.534], [0.67, -0.232, 0.481], [-0.755, -0.11, 0.878], [-1.763, -0.736, 0.146], [-3.093, -0.582, 0.516], [-3.429, 0.198, 1.618], [-2.427, 0.82, 2.353], [-1.095, 0.666, 1.985], [4.086, 0.559, -2.937], [2.907, -0.772, -2.745], [2.372, 0.835, -3.347], [0.266, 0.634, -1.74], [1.961, -1.571, -0.319], [1.402, -0.084, 1.267], [-1.49, -1.358, -0.696], [-3.868, -1.077, -0.052], [-4.465, 0.315, 1.904], [-2.68, 1.421, 3.215], [-0.314, 1.146, 2.561]],
 "forces": [[-0.02, 0.005, -0.015], [-0.036, 0.053, -0.109], [-0.025, -0.002, -0.008], [-2.466, 1.166, -2.405], [0.008, 0.117, -0.068], [-0.148, 0.095, -0.076], [-0.001, 0.006, 0.035], [0.03, -0.015, -0.006], [-0.011, 0.002, -0.003], [-0.014, -0.007, -0.005], [0.027, 0.004, 0.001], [-0.001, -0.022, -0.017], [0.019, 0.0, 0.005], [0.0, 0.012, 0.002], [0.013, -0.013, 0.02], [2.643, -1.437, 2.686], [-0.007, -0.007, -0.055], [0.003, 0.022, 0.005], [0.0, 0.01, 0.002], [-0.005, -0.001, -0.002], [-0.001, 0.001, 0.003], [-0.002, 0.008, 0.01], [-0.005, -0.001, -0.001]]}

## O=C(/C=C/[C@H](O)CCl)c1ccncc1

Energy above the relaxed shape: 0.888 eV

{"atoms": ["O", "C", "C", "C", "C", "O", "C", "Cl", "C", "C", "C", "N", "C", "C", "H", "H", "H", "H", "H", "H", "H", "H", "H", "H"],
 "positions": [[2.304, 0.26, 0.216], [1.122, -0.149, 0.396], [0.009, 0.667, -0.155], [0.157, 1.651, -1.005], [-0.946, 2.418, -1.609], [-2.215, 1.95, -1.152], [-0.86, 2.343, -3.14], [-2.109, 3.33, -3.952], [0.932, -1.291, 1.291], [1.931, -1.806, 2.169], [1.703, -2.907, 2.883], [0.571, -3.611, 2.901], [-0.374, -3.187, 2.133], [-0.315, -1.954, 1.309], [-1.054, 0.375, 0.087], [1.122, 1.946, -1.243], [-0.787, 3.543, -1.365], [-2.869, 2.419, -1.563], [0.125, 2.658, -3.54], [-1.013, 1.305, -3.42], [2.855, -1.246, 2.089], [2.494, -3.267, 3.571], [-1.314, -3.722, 2.105], [-1.127, -1.73, 0.651]],
 "forces": [[-2.159, -0.94, 0.066], [3.41, 2.448, -0.003], [-2.459, -2.482, 1.115], [-0.621, 0.373, -0.088], [-0.805, 2.227, -0.32], [3.471, -1.729, 1.566], [0.664, -0.41, -0.122], [0.135, -0.115, 0.28], [-2.399, -1.605, 0.572], [-0.001, 2.729, -2.677], [1.617, -1.262, 2.236], [0.154, -0.71, 0.367], [-1.668, 2.647, -2.081], [1.876, -2.103, 1.365], [1.372, 0.286, -0.117], [1.707, 0.57, -0.631], [-0.374, -1.619, -0.033], [-2.516, 1.962, -1.726], [-0.612, -0.02, 0.439], [-0.172, -0.021, -0.212], [0.235, -0.384, 0.546], [-0.565, 0.16, -0.565], [0.024, -0.233, 0.115], [-0.313, 0.232, -0.09]]}

## CC(=O)N/C=C/C=C\C=C/c1cccs1

Energy above the relaxed shape: 0.667 eV

{"atoms": ["C", "C", "O", "N", "C", "C", "C", "C", "C", "C", "C", "C", "C", "C", "S", "H", "H", "H", "H", "H", "H", "H", "H", "H", "H", "H", "H", "H"],
 "positions": [[-2.6, -5.226, 2.167], [-2.021, -4.557, 0.989], [-1.758, -5.148, -0.059], [-1.673, -3.249, 1.146], [-1.046, -2.507, 0.128], [-0.774, -1.179, 0.262], [-0.076, -0.466, -0.824], [0.235, 0.843, -0.841], [-0.02, 1.774, 0.273], [0.437, 2.98, 0.354], [1.423, 3.658, -0.54], [2.432, 3.158, -1.191], [3.205, 4.11, -1.941], [2.738, 5.381, -1.763], [1.354, 5.371, -0.722], [-3.436, -5.784, 1.851], [-1.895, -5.899, 2.638], [-2.927, -4.523, 2.971], [-1.868, -2.792, 1.958], [-0.879, -3.085, -0.787], [-0.949, -0.721, 1.16], [0.115, -1.022, -1.72], [0.714, 1.26, -1.735], [-0.712, 1.437, 1.007], [0.085, 3.656, 1.161], [2.78, 2.09, -1.217], [4.085, 3.916, -2.519], [3.082, 6.311, -2.194]],
 "forces": [[-0.152, 0.925, 1.739], [1.336, -0.36, -1.505], [-0.541, 0.297, 0.865], [0.859, -0.514, -2.774], [-0.385, 0.424, 0.099], [1.205, -2.022, -2.894], [-0.919, -0.035, 0.689], [0.363, 0.612, 0.324], [-0.731, -3.064, -1.468], [1.392, 4.309, 0.477], [-3.22, 0.513, 2.34], [4.122, -2.737, -2.667], [-0.391, 0.666, 0.526], [-0.465, -0.104, 0.172], [0.121, 0.359, -0.247], [-0.977, -0.749, -0.303], [0.259, -0.141, -0.205], [0.201, -0.392, -0.721], [-0.666, 1.226, 2.508], [0.036, 0.317, 0.47], [-0.498, 1.227, 2.072], [0.089, -0.382, -0.254], [-0.213, -0.232, 0.418], [-0.374, -0.148, 0.541], [0.178, -0.657, -0.435], [-0.798, 1.163, 0.308], [0.163, -0.336, -0.166], [0.008, -0.166, 0.09]]}

## C=C(CO/C=C/C(F)(F)F)C(F)(F)F

Energy above the relaxed shape: 0.170 eV

{"atoms": ["C", "C", "C", "O", "C", "C", "C", "F", "F", "F", "C", "F", "F", "F", "H", "H", "H", "H", "H", "H"],
 "positions": [[0.129, 0.046, 2.899], [0.821, 0.413, 1.827], [0.387, 0.203, 0.408], [-0.867, -0.45, 0.408], [-1.395, -0.716, -0.799], [-0.865, -0.429, -1.989], [-1.575, -0.789, -3.242], [-2.743, -1.404, -3.022], [-1.833, 0.295, -3.988], [-0.836, -1.607, -4.007], [2.151, 1.092, 1.956], [2.527, 1.271, 3.218], [3.114, 0.382, 1.346], [2.135, 2.297, 1.365], [-0.824, -0.445, 2.791], [0.548, 0.249, 3.99], [1.123, -0.407, -0.123], [0.307, 1.165, -0.108], [-2.347, -1.217, -0.705], [0.081, 0.07, -2.127]],
 "forces": [[0.938, 0.448, 2.451], [0.074, 0.029, 0.109], [-0.013, -0.021, -0.001], [-0.011, 0.001, -0.005], [0.002, -0.005, 0.014], [0.006, 0.011, -0.016], [0.006, -0.008, 0.008], [0.002, 0.005, 0.001], [-0.002, -0.003, -0.003], [-0.003, 0.008, 0.003], [0.02, 0.009, 0.018], [0.015, 0.012, -0.013], [0.0, -0.007, -0.004], [-0.005, 0.009, -0.005], [-0.005, 0.002, 0.071], [-1.009, -0.487, -2.626], [-0.002, 0.008, 0.001], [-0.002, -0.003, 0.001], [-0.006, 0.0, -0.004], [-0.007, -0.007, 0.001]]}

## C=CCCC#COC(C)=O

Energy above the relaxed shape: 0.370 eV

{"atoms": ["C", "C", "C", "C", "C", "C", "O", "C", "C", "O", "H", "H", "H", "H", "H", "H", "H", "H", "H", "H"],
 "positions": [[-2.555, -1.825, 1.401], [-1.848, -1.132, 0.559], [-1.726, -1.387, -0.941], [-0.294, -1.754, -1.391], [0.616, -0.63, -1.139], [1.294, 0.27, -0.838], [2.143, 1.251, -0.585], [1.771, 2.03, 0.477], [2.75, 3.156, 0.696], [0.764, 1.88, 1.142], [-2.619, -1.591, 2.442], [-3.216, -2.66, 1.089], [-1.23, -0.31, 0.893], [-2.408, -2.256, -1.203], [-2.087, -0.573, -1.476], [-0.352, -1.991, -2.449], [0.0, -2.693, -0.886], [2.829, 3.76, -0.199], [2.485, 3.77, 1.538], [3.757, 2.671, 0.838]],
 "forces": [[-1.932, -1.759, 0.642], [1.517, 0.991, -2.142], [-0.529, -2.882, 1.463], [-0.621, -0.003, 0.251], [-2.149, -3.435, -0.885], [2.215, 2.543, 0.622], [-0.242, 0.006, 0.247], [-1.263, 1.41, 1.62], [1.279, -1.35, -0.435], [1.343, -0.376, -1.234], [0.182, 0.198, 0.426], [0.617, 0.573, 0.035], [0.014, 0.145, 0.258], [0.744, 0.852, 0.265], [-0.448, 1.644, -0.972], [0.227, 0.105, -0.179], [0.148, 0.638, -0.058], [-0.042, 0.078, -0.176], [-0.178, -0.05, 0.255], [-0.881, 0.673, -0.004]]}